Reaction energies (computed, isolated molecules, 298.15 K, ±0.03 eV):

reaction: ΔH (eV), ΔG (eV)
Cc1nc(Cl)co1 + FC(F)F → FC(F)(F)c1nc(Cl)co1 + C: 0.257, 0.345
O=[N+]([O-])c1ccc(-c2nc(F)co2)cc1 + O → Fc1coc(-c2ccccc2)n1 + O[N+](=O)[O-]: 1.278, 1.219